Calculated conformers (gas phase, atoms numbered as in the SMILES, hydrogens last, machine-learned potential, ±0.1 kcal/mol):

**COC(=O)[C@H]1CSC[C@@H](P(C)C)C1**

| conformer | shape | relative energy (kcal/mol) |
| --- | --- | --- |
| 1 | C1-O2-C3-O4 -1°; O2-C3-C5-C6 159°; C8-C9-P10-C11 -69°; C3 on C5 equatorial; P10 on C9 equatorial | 0.00 |
| 2 | C1-O2-C3-O4 1°; O2-C3-C5-C6 72°; C8-C9-P10-C11 -172°; C3 on C5 equatorial; P10 on C9 equatorial | 0.14 |
| 3 | C1-O2-C3-O4 -1°; O2-C3-C5-C6 155°; C8-C9-P10-C11 45°; C3 on C5 equatorial; P10 on C9 equatorial | 0.76 |
| 4 | C1-O2-C3-O4 0°; O2-C3-C5-C6 -54°; C8-C9-P10-C11 -169°; C3 on C5 equatorial; P10 on C9 equatorial | 0.77 |
| 5 | C1-O2-C3-O4 -1°; O2-C3-C5-C6 155°; C8-C9-P10-C11 82°; C3 on C5 equatorial; P10 on C9 equatorial | 0.93 |

**COC(=O)[C@H]1CSC[C@H]1CCO**

| conformer | shape | relative energy (kcal/mol) |
| --- | --- | --- |
| 1 | C1-O2-C3-O4 1°; O2-C3-C5-C6 14°; C8-C9-C10-C11 178°; C9-C10-C11-O12 58°; C10-C11-O12-H26 -80°; hydrogen bond O12-H···O4 1.99 Å | 0.00 |
| 2 | C1-O2-C3-O4 -1°; O2-C3-C5-C6 149°; C8-C9-C10-C11 -165°; C9-C10-C11-O12 -58°; C10-C11-O12-H26 -42° | 1.05 |
| 3 | C1-O2-C3-O4 2°; O2-C3-C5-C6 66°; C8-C9-C10-C11 174°; C9-C10-C11-O12 54°; C10-C11-O12-H26 177° | 1.22 |
| 4 | C1-O2-C3-O4 -1°; O2-C3-C5-C6 33°; C8-C9-C10-C11 -91°; C9-C10-C11-O12 61°; C10-C11-O12-H26 -179° | 2.02 |

**COC(=O)[C@H]1CSC[C@@H]1CCO**

| conformer | shape | relative energy (kcal/mol) |
| --- | --- | --- |
| 1 | C1-O2-C3-O4 0°; O2-C3-C5-C6 -77°; C8-C9-C10-C11 173°; C9-C10-C11-O12 -58°; C10-C11-O12-H26 72° | 0.00 |
| 2 | C1-O2-C3-O4 -1°; O2-C3-C5-C6 86°; C8-C9-C10-C11 179°; C9-C10-C11-O12 76°; C10-C11-O12-H26 -170° | 0.37 |
| 3 | C1-O2-C3-O4 1°; O2-C3-C5-C6 114°; C8-C9-C10-C11 59°; C9-C10-C11-O12 55°; C10-C11-O12-H26 61° | 0.57 |
| 4 | C1-O2-C3-O4 1°; O2-C3-C5-C6 85°; C8-C9-C10-C11 68°; C9-C10-C11-O12 -69°; C10-C11-O12-H26 -178° | 0.68 |
| 5 | C1-O2-C3-O4 1°; O2-C3-C5-C6 83°; C8-C9-C10-C11 63°; C9-C10-C11-O12 179°; C10-C11-O12-H26 -62° | 0.89 |